## Tautomers, calculated (gas phase, 298.15 K, ±0.5 kcal/mol)

| tautomer A | tautomer B | ΔH (A to B) (kcal/mol) | ΔG (A to B) (kcal/mol) |
| --- | --- | --- | --- |
| N=C(O)c1ccc(-c2ccccc2)nc1 | NC(=O)c1ccc(-c2ccccc2)nc1 | -11.6 | -11.8 |
| CC(O)=NCOc1cccc(Br)c1 | CC(=O)NCOc1cccc(Br)c1 | -12.2 | -12.9 |
| C=C(O)NCOc1cccc(Br)c1 | CC(=O)NCOc1cccc(Br)c1 | -24.7 | -25.0 |
| CNc1cccc(N=C(C)O)c1 | CNc1cccc(NC(C)=O)c1 | -10.5 | -11.0 |
| C=C(O)Nc1cccc(NC)c1 | CNc1cccc(NC(C)=O)c1 | -24.5 | -25.1 |
| COC=C(O)N=CC(F)F | COCC(=O)N=CC(F)F | -5.5 | -5.5 |
| CS(=O)(=O)c1cc(Cl)[nH]n1 | CS(=O)(=O)c1cc(Cl)n[nH]1 | -2.0 | -1.9 |
| C=CC=CCC(=O)C=[N+]([O-])O | C=CCC=CC(=O)C[N+](=O)[O-] | -5.6 | -5.9 |
| C=CCC=CC(O)=C[N+](=O)[O-] | C=CCC=CC(=O)C[N+](=O)[O-] | 2.2 | 1.3 |
| CC=CC=CC(O)=C=[N+]([O-])O | C=CCC=CC(=O)C[N+](=O)[O-] | -41.1 | -40.4 |
| C=CC=CC=C(O)C[N+](=O)[O-] | C=CCC=CC(=O)C[N+](=O)[O-] | 1.5 | 1.1 |
| C=CC1=CC(C(=O)OC)N=N1 | C=Cc1cc(C(=O)OC)[nH]n1 | -31.6 | -31.4 |
| C=CC1=CC(=C(O)OC)N=N1 | C=Cc1cc(C(=O)OC)[nH]n1 | -31.9 | -32.3 |
| C=Cc1cc(C(=O)OC)n[nH]1 | C=Cc1cc(C(=O)OC)[nH]n1 | -2.8 | -2.7 |
| CC=C1C=C(C(=O)OC)N=N1 | C=Cc1cc(C(=O)OC)[nH]n1 | -23.7 | -23.5 |
| COc1cc(Cl)n[nH]1 | COc1cc(Cl)[nH]n1 | -1.2 | -1.1 |